## Computed tautomers (isolated molecules, 298.15 K, machine-learned potential, ±0.8 kcal/mol)

{"tautomer_a": "O=[N+]([O-])C=C(O)c1cccc(-c2ccccc2)c1", "tautomer_b": "O=C(C[N+](=O)[O-])c1cccc(-c2ccccc2)c1", "delta_h_a_to_b_kcal_per_mol": 0.5, "delta_g_a_to_b_kcal_per_mol": -0.4}
{"tautomer_a": "O=C(C=[N+]([O-])O)c1cccc(-c2ccccc2)c1", "tautomer_b": "O=C(C[N+](=O)[O-])c1cccc(-c2ccccc2)c1", "delta_h_a_to_b_kcal_per_mol": -3.0, "delta_g_a_to_b_kcal_per_mol": -3.9}
{"tautomer_a": "[O-][N+](O)=C=C(O)c1cccc(-c2ccccc2)c1", "tautomer_b": "O=C(C[N+](=O)[O-])c1cccc(-c2ccccc2)c1", "delta_h_a_to_b_kcal_per_mol": -45.0, "delta_g_a_to_b_kcal_per_mol": -44.5}